## Computed geometry (isolated molecules, Å, at the energy minimum)

### O/N=C\c1cc(Cl)c[nH]1, C5H5ClN2O

Rotational constants (GHz): 5.438, 0.650, 0.580

14
O/N=C\c1cc(Cl)c[nH]1 C5H5ClN2O
O -0.032 -0.884 -2.498
N -0.784 0.310 -2.475
C -0.827 0.818 -1.298
C -0.247 0.366 -0.059
C -0.345 0.983 1.179
C 0.377 0.185 2.085
Cl 0.582 0.482 3.760
C 0.897 -0.890 1.398
N 0.510 -0.766 0.101
H -0.083 -1.136 -3.422
H -1.398 1.736 -1.252
H -0.875 1.893 1.398
H 1.500 -1.710 1.743
H 0.726 -1.386 -0.658

### O/N=C\c1cc(Cl)ccn1, C6H5ClN2O

Rotational constants (GHz): 3.258, 0.602, 0.508

15
O/N=C\c1cc(Cl)ccn1 C6H5ClN2O
O -0.951 1.716 -2.530
N -1.646 0.545 -2.482
C -1.389 -0.279 -1.524
C -0.431 -0.158 -0.424
C -0.338 -1.192 0.512
C 0.568 -1.058 1.547
Cl 0.718 -2.302 2.728
C 1.358 0.082 1.636
C 1.195 1.053 0.661
N 0.328 0.949 -0.347
H -0.326 1.731 -1.770
H -1.983 -1.182 -1.560
H -0.960 -2.070 0.428
H 2.071 0.206 2.436
H 1.786 1.958 0.689

### O/N=C/c1cc(F)c(SC2CCCCC2)c2cnnnc12, C14H15FN4OS

Rotational constants (GHz): 0.475, 0.160, 0.138

36
O/N=C/c1cc(F)c(SC2CCCCC2)c2cnnnc12 C14H15FN4OS
O -3.233 -1.574 -5.692
N -2.677 -0.849 -4.645
C -1.544 -1.340 -4.311
C -0.795 -0.710 -3.224
C -1.240 0.427 -2.585
C -0.485 1.005 -1.559
F -0.977 2.117 -1.006
C 0.714 0.497 -1.104
S 1.662 1.286 0.150
C 0.526 1.207 1.576
C 1.237 1.900 2.734
C 0.360 1.878 3.984
C -0.040 0.454 4.354
C -0.733 -0.239 3.187
C 0.149 -0.222 1.940
C 1.168 -0.682 -1.750
C 2.351 -1.378 -1.414
N 2.746 -2.462 -2.033
N 1.997 -2.955 -3.066
N 0.898 -2.394 -3.424
C 0.440 -1.268 -2.795
H -4.064 -1.120 -5.848
H -1.128 -2.208 -4.809
H -2.169 0.894 -2.878
H -0.368 1.775 1.315
H 1.488 2.925 2.458
H 2.177 1.377 2.937
H -0.541 2.470 3.800
H 0.890 2.354 4.810
H 0.856 -0.112 4.626
H -0.688 0.461 5.231
H -0.984 -1.268 3.446
H -1.675 0.273 2.969
H 1.065 -0.789 2.127
H -0.363 -0.702 1.103
H 2.979 -1.030 -0.605

### O/N=C\c1cc(F)c(SC2CCCCC2)c2cnnnc12, C14H15FN4OS

Rotational constants (GHz): 0.447, 0.175, 0.147

36
O/N=C\c1cc(F)c(SC2CCCCC2)c2cnnnc12 C14H15FN4OS
O -2.007 0.931 -5.008
N -1.936 -0.420 -5.345
C -1.214 -1.117 -4.545
C -0.459 -0.737 -3.347
C -0.299 0.548 -2.870
C 0.464 0.794 -1.718
F 0.577 2.073 -1.349
C 1.078 -0.183 -0.971
S 2.035 0.180 0.459
C 0.766 0.910 1.550
C 1.485 1.374 2.813
C 0.489 1.998 3.789
C -0.641 1.030 4.120
C -1.342 0.556 2.852
C -0.347 -0.074 1.881
C 0.915 -1.512 -1.449
C 1.447 -2.656 -0.817
N 1.286 -3.872 -1.278
N 0.578 -4.059 -2.429
N 0.047 -3.071 -3.058
C 0.179 -1.786 -2.610
H -2.580 1.278 -5.697
H -1.177 -2.161 -4.815
H -0.739 1.391 -3.372
H 0.356 1.780 1.034
H 1.968 0.512 3.284
H 2.270 2.087 2.555
H 1.010 2.305 4.696
H 0.070 2.904 3.341
H -1.356 1.502 4.795
H -0.229 0.164 4.647
H -1.829 1.408 2.368
H -2.127 -0.161 3.093
H -0.853 -0.393 0.968
H 0.098 -0.965 2.333
H 2.016 -2.560 0.099